Heats of reaction (computed, gas phase, 298.15 K, machine-learned potential, ±3 kJ/mol)

| reaction | type | ΔH (kJ/mol) |
| --- | --- | --- |
| CC(=O)c1snnc1Cl + O ⇌ CC(O)(O)c1snnc1Cl | hydration of the carbonyl group | -20 |
| CC(=O)c1snnc1Cl + C#N ⇌ CC(O)(C#N)c1snnc1Cl | addition of hydrogen cyanide to the carbonyl group | -29 |
| CC(=O)c1snnc1Cl + CO ⇌ COC(C)(O)c1snnc1Cl | addition of methanol to the carbonyl group | -41 |
| CC(=O)c1snnc1Cl + NO ⇌ CC(=NO)c1snnc1Cl + O | oxime formation | -50 |